Effects of one substituent (calculated, gas phase, 298.15 K, ±2 kJ/mol):

**Bond dissociation enthalpy**

substituent: molecule | product | bond dissociation enthalpy (kJ/mol)
hydroxy: CC(C)(C)C1CCN(O)CC1 | CC(C)(C)C1[CH]CN(O)CC1 + [H] | 416.4
fluoro: CC(C)(C)C1CCN(F)CC1 | CC(C)(C)C1[CH]CN(F)CC1 + [H] | 416.9
chloro: CC(C)(C)C1CCN(Cl)CC1 | CC(C)(C)C1[CH]CN(Cl)CC1 + [H] | 417.0
ethyl: CCN1CCC(C(C)(C)C)CC1 | CCN1C[CH]C(C(C)(C)C)CC1 + [H] | 417.0
acetyl: CC(=O)N1CCC(C(C)(C)C)CC1 | CC(=O)N1C[CH]C(C(C)(C)C)CC1 + [H] | 417.3
methoxycarbonyl: COC(=O)N1CCC(C(C)(C)C)CC1 | COC(=O)N1C[CH]C(C(C)(C)C)CC1 + [H] | 417.9
phenyl: CC(C)(C)C1CCN(c2ccccc2)CC1 | CC(C)(C)C1[CH]CN(c2ccccc2)CC1 + [H] | 417.9
dimethylamino: CN(C)N1CCC(C(C)(C)C)CC1 | CN(C)N1C[CH]C(C(C)(C)C)CC1 + [H] | 418.0
ethynyl: C#CN1CCC(C(C)(C)C)CC1 | C#CN1C[CH]C(C(C)(C)C)CC1 + [H] | 418.0
isopropyl: CC(C)N1CCC(C(C)(C)C)CC1 | CC(C)N1C[CH]C(C(C)(C)C)CC1 + [H] | 418.3
methylthio: CSN1CCC(C(C)(C)C)CC1 | CSN1C[CH]C(C(C)(C)C)CC1 + [H] | 418.4
trifluoromethyl: CC(C)(C)C1CCN(C(F)(F)F)CC1 | CC(C)(C)C1[CH]CN(C(F)(F)F)CC1 + [H] | 418.7

**Deprotonation enthalpy**

substituent: molecule | product | deprotonation enthalpy (kJ/mol)
nitro: CC(C)(CN)C[N+](=O)[O-] | CC(C)([CH-][N+](=O)[O-])CN | 1480.6
formyl: CC(C)(CN)CC=O | CC(C)([CH-]C=O)CN | 1501.5
acetyl: CC(=O)CC(C)(C)CN | CC(=O)[CH-]C(C)(C)CN | 1513.8
methylsulfonyl: CC(C)(CN)CS(C)(=O)=O | CC(C)([CH-]S(C)(=O)=O)CN | 1527.1
carboxy: CC(C)(CN)CC(=O)O | CC(C)([CH-]C(=O)O)CN | 1529.0
methoxycarbonyl: COC(=O)CC(C)(C)CN | COC(=O)[CH-]C(C)(C)CN | 1538.5
cyano: CC(C)(CN)CC#N | CC(C)([CH-]C#N)CN | 1548.2
carbamoyl: CC(C)(CN)CC(N)=O | CC(C)([CH-]C(N)=O)CN | 1551.2

substituent: molecule | product | deprotonation enthalpy (kJ/mol)
carboxy: COCNC(=O)NCC(=O)O | COCNC(=O)[N-]CC(=O)O | 1414.6
methylsulfonyl: COCNC(=O)NCS(C)(=O)=O | COCNC(=O)[N-]CS(C)(=O)=O | 1420.4
methylthio: COCNC(=O)NCSC | COCNC(=O)[N-]CSC | 1464.5
acetoxy: COCNC(=O)NCOC(C)=O | COCNC(=O)[N-]COC(C)=O | 1466.2
phenyl: COCNC(=O)NCc1ccccc1 | COCNC(=O)[N-]Cc1ccccc1 | 1471.3
ethynyl: C#CCNC(=O)NCOC | C#CC[N-]C(=O)NCOC | 1472.0
benzyl: COCNC(=O)NCCc1ccccc1 | COCNC(=O)[N-]CCc1ccccc1 | 1479.7
aminomethyl: COCNC(=O)NCCN | COCNC(=O)[N-]CCN | 1481.2
tert-butyl: COCNC(=O)NCC(C)(C)C | COCNC(=O)[N-]CC(C)(C)C | 1484.9
methoxy: COCNC(=O)NCOC | COC[N-]C(=O)NCOC | 1488.6
ethyl: CCCNC(=O)NCOC | CCC[N-]C(=O)NCOC | 1494.2
methyl: CCNC(=O)NCOC | CC[N-]C(=O)NCOC | 1497.3